Reaction thermochemistry (computed, isolated molecules, 298.15 K, from a machine-learned potential, ±0.9 kcal/mol)

| reaction | reaction enthalpy (kcal/mol) |
| --- | --- |
| O=P(O)(O)Oc1cccc(OC(F)(F)F)c1 + ClCl -> O=P(O)(O)Oc1ccc(Cl)c(OC(F)(F)F)c1 + Cl | -26.5 |
| O=P(O)(O)Oc1cccc(OC(F)(F)F)c1 + O -> O=P(O)(O)O + Oc1cccc(OC(F)(F)F)c1 | -1.6 |